Computed bond strengths of CCC(N)CCC(=O)O (gas phase, 298.15 K, machine-learned potential, ±0.5 kcal/mol):

bond	radicals formed	bond dissociation enthalpy (kcal/mol)
C-O	CCC(N)CC[C]=O + [OH] (hydroxyl radical)	109.6
O-H	CCC(N)CCC([O])=O + [H] (hydrogen atom)	108.6
C-H	[CH2]CC(N)CCC(=O)O + [H] (hydrogen atom)	100.9
N-H	CCC([NH])CCC(=O)O + [H] (hydrogen atom)	99.6
C-H	C[CH]C(N)CCC(=O)O + [H] (hydrogen atom)	99.2
C-H	CCC(N)[CH]CC(=O)O + [H] (hydrogen atom)	98.0
C-H	CCC(N)C[CH]C(=O)O + [H] (hydrogen atom)	94.3
C-C	[CH2]CC(N)CC + O=[C]O	93.1
C-H	CC[C](N)CCC(=O)O + [H] (hydrogen atom)	90.8
C-C	[CH3] (methyl radical) + [CH2]C(N)CCC(=O)O	89.3
C-C	[CH2]C(N)CC + [CH2]C(=O)O	86.7
C-N	CC[CH]CCC(=O)O + [NH2] (amino radical)	86.4
C-C	CC[CH]N + [CH2]CC(=O)O	83.3
C-C	[CH2]C (ethyl radical) + N[CH]CCC(=O)O	81.1